Bond strengths, computed (gas phase, 298.15 K, machine-learned potential, ±0.5 kcal/mol)

C[Si](C)(C)C1C=CC([Si](C)(C)C)C=C1

bond: radicals formed, bond dissociation enthalpy (kcal/mol)
C-Si: C[Si](C)C + C[Si](C)(C)C1C=C[CH]C=C1, 64.0
C-H: C[Si](C)(C)[C]1C=CC([Si](C)(C)C)C=C1 + [H], 72.3
C-Si: [CH3] + C[Si](C)C1C=CC([Si](C)(C)C)C=C1, 92.5
C-H: [CH2][Si](C)(C)C1C=CC([Si](C)(C)C)C=C1 + [H], 101.0
C-H: C[Si](C)(C)C1[C]=CC([Si](C)(C)C)C=C1 + [H], 108.7

COC(=O)CC(O)CS

C-S: [CH2]C(O)CC(=O)OC + [SH], 76.1
C-C: COC(=O)C[CH]O + [CH2]S, 80.8
C-C: [CH2]C(=O)OC + O[CH]CS, 83.4
S-H: COC(=O)CC(O)C[S] + [H], 87.0
C-O: [CH3] + [O]C(=O)CC(O)CS, 89.4
C-H: COC(=O)C[C](O)CS + [H], 93.8
C-C: CO[C]=O + [CH2]C(O)CS, 95.5
C-H: COC(=O)[CH]C(O)CS + [H], 96.0
C-H: COC(=O)CC(O)[CH]S + [H], 96.2
C-O: COC(=O)C[CH]CS + [OH], 97.1
C-H: [CH2]OC(=O)CC(O)CS + [H], 100.2
C-O: C[O] + O=[C]CC(O)CS, 101.6
O-H: COC(=O)CC([O])CS + [H], 108.4

CC(C)CC(N)CN

C-C: CC(C)C[CH]N + [CH2]N, 75.8
C-C: [CH2]C(C)C + N[CH]CN, 80.9
C-N: [CH2]C(N)CC(C)C + [NH2], 86.6
C-N: CC(C)C[CH]CN + [NH2], 86.7
C-C: C[CH]C + [CH2]C(N)CN, 87.0
C-C: [CH3] + C[CH]CC(N)CN, 88.0
C-H: CC(C)C[C](N)CN + [H], 90.1
C-H: CC(C)CC(N)[CH]N + [H], 91.1
C-H: C[C](C)CC(N)CN + [H], 96.3
C-H: CC(C)[CH]C(N)CN + [H], 99.5
N-H: CC(C)CC([NH])CN + [H], 99.6
N-H: CC(C)CC(N)C[NH] + [H], 99.9
C-H: [CH2]C(C)CC(N)CN + [H], 101.7

NCCC(O)CCN

C-C: [CH2]N + [CH2]C(O)CCN, 83.5
C-C: [CH2]CN + NCC[CH]O, 85.5
C-N: [NH2] + [CH2]CC(O)CCN, 86.0
C-H: NCC[C](O)CCN + [H], 92.0
C-H: N[CH]CC(O)CCN + [H], 92.9
C-O: NCC[CH]CCN + [OH], 99.2
C-H: NC[CH]C(O)CCN + [H], 100.1
N-H: [NH]CCC(O)CCN + [H], 100.3
O-H: NCCC([O])CCN + [H], 108.7